**Deprotonation enthalpies, computed (isolated molecules, 298.15 K, machine-learned potential, ±0.02 eV)**

CSc1cccc(C(C)=O)n1

ion formed	atom	deprotonation enthalpy (eV)
[CH2-]C(=O)c1cccc(SC)n1	C	15.609

CSc1cccc(CO)n1

ion formed	atom	deprotonation enthalpy (eV)
CSc1cccc(C[O-])n1	O	15.939